Electron affinities of radicals (calculated, gas phase, 298.15 K, ±2 kJ/mol)

radical: anion, electron affinity (kJ/mol)
C1[N]CC2OCCC2N1: C1[N-]CC2OCCC2N1, 108
C1[N]CC2CCOC2N1: C1[N-]CC2CCOC2N1, 115
C1[N]C2CCOC2CN1: C1[N-]C2CCOC2CN1, 120
C1[N]CC2SCCC2N1: C1[N-]CC2SCCC2N1, 128
C1[N]C2OCCC2CN1: C1[N-]C2OCCC2CN1, 130
C1[N]C2CCSC2CN1: C1[N-]C2CCSC2CN1, 132
C1[N]c2nnsc2N1: C1[N-]c2nnsc2N1, 141
C1[N]c2[nH]nnc21: C1[N-]c2[nH]nnc21, 173
C1[N]c2snnc2N1: C1[N-]c2snnc2N1, 175
C1[N]Cc2nnoc2N1: C1[N-]Cc2nnoc2N1, 181
C1[N]c2onnc2CN1: C1[N-]c2onnc2CN1, 230
C1NC2=C1N=N[N]2: C1Nc2[n-]nnc21, 267